**Electron affinities of radicals, computed (isolated molecules, 298.15 K, machine-learned potential, ±0.5 kcal/mol)**

radical	anion	electron affinity (kcal/mol)
COC(=O)[CH]C(N)(O)CF	COC(=O)[CH-]C(N)(O)CF	56.4
COC(=O)CC([NH])(O)CF	COC(=O)CC([NH-])(O)CF	43.1
COC(=O)CC(N)([O])CF	COC(=O)CC(N)([O-])CF	61.1